# Calculated effects of one substituent (isolated molecules, 298.15 K, from a machine-learned potential, ±0.02 eV)

## Bond dissociation enthalpy

substituent	molecule	product	bond dissociation enthalpy (eV)
acetoxy	CC(=O)ONC(=S)NC(C)(C)C	CC(=O)O[NH] + CC(C)(C)N[C]=S	3.190
cyclobutyl	CC(C)(C)NC(=S)NC1CCC1	CC(C)(C)N[C]=S + [NH]C1CCC1	3.766
H	CC(C)(C)NC(N)=S	CC(C)(C)N[C]=S + [NH2]	3.861
2-oxopropyl	CC(=O)CNC(=S)NC(C)(C)C	CC(=O)C[NH] + CC(C)(C)N[C]=S	3.862
hydroxymethyl	CC(C)(C)NC(=S)NCO	CC(C)(C)N[C]=S + [NH]CO	3.864
methoxymethyl	COCNC(=S)NC(C)(C)C	COC[NH] + CC(C)(C)N[C]=S	3.880

substituent	molecule	product	bond dissociation enthalpy (eV)
ethyl	CCc1cccc(OC(C)=O)c1	CCc1c[c]cc(OC(C)=O)c1 + [H]	4.891
methyl	CC(=O)Oc1cccc(C)c1	CC(=O)Oc1c[c]cc(C)c1 + [H]	4.892
H	CC(=O)Oc1ccccc1	CC(=O)Oc1c[c]ccc1 + [H]	4.895
methoxy	COc1cccc(OC(C)=O)c1	COc1c[c]cc(OC(C)=O)c1 + [H]	4.899
vinyl	C=Cc1cccc(OC(C)=O)c1	C=Cc1c[c]cc(OC(C)=O)c1 + [H]	4.901
hydroxy	CC(=O)Oc1cccc(O)c1	CC(=O)Oc1c[c]cc(O)c1 + [H]	4.903
carboxy	CC(=O)Oc1cccc(C(=O)O)c1	CC(=O)Oc1c[c]cc(C(=O)O)c1 + [H]	4.913
methylsulfonyl	CC(=O)Oc1cccc(S(C)(=O)=O)c1	CC(=O)Oc1c[c]cc(S(C)(=O)=O)c1 + [H]	4.919
trifluoromethyl	CC(=O)Oc1cccc(C(F)(F)F)c1	CC(=O)Oc1c[c]cc(C(F)(F)F)c1 + [H]	4.926

## Deprotonation enthalpy

substituent	molecule	product	deprotonation enthalpy (eV)
nitro	C=CC(OC#N)[N+](=O)[O-]	C=C[C-](OC#N)[N+](=O)[O-]	14.262
formyl	C=CC(C=O)OC#N	C=C[C-](C=O)OC#N	14.370
carboxy	C=CC(OC#N)C(=O)O	C=C[C-](OC#N)C(=O)O	14.571
acetyl	C=CC(OC#N)C(C)=O	C=C[C-](OC#N)C(C)=O	14.605
cyano	C=CC(C#N)OC#N	C=C[C-](C#N)OC#N	14.634
methylsulfonyl	C=CC(OC#N)S(C)(=O)=O	C=C[C-](OC#N)S(C)(=O)=O	14.671
methoxycarbonyl	C=CC(OC#N)C(=O)OC	C=C[C-](OC#N)C(=O)OC	14.707
carbamoyl	C=CC(OC#N)C(N)=O	C=C[C-](OC#N)C(N)=O	14.878